## Acidities (computed, isolated molecules, 298.15 K, machine-learned potential, ±2 kJ/mol)

### CC(=O)OCC(=O)c1ccccc1

| ion formed | atom | deprotonation enthalpy (kJ/mol) |
| --- | --- | --- |
| CC(=O)O[CH-]C(=O)c1ccccc1 | C | 1475 |
| [CH2-]C(=O)OCC(=O)c1ccccc1 | C | 1513 |

### COC(=O)C1CCCCC1CN

| ion formed | atom | deprotonation enthalpy (kJ/mol) |
| --- | --- | --- |
| COC(=O)[C-]1CCCCC1CN | C | 1556 |